Bonds broken and formed, calculated (gas phase, 298.15 K, bond dissociation enthalpies in kcal/mol, ±0.5 kcal/mol)

C#CC1CCC(SC)CC1 + ClCl (chlorine) -> C#CC1CCC(SC)C(Cl)C1 + Cl (hydrogen chloride)
Broken: C-H in C#CC1CCC(SC)CC1 98.6, Cl-Cl in ClCl (chlorine) 57.8
Formed: C-Cl in C#CC1CCC(SC)C(Cl)C1 84.4, H-Cl in Cl (hydrogen chloride) 103.0
ΔH = 156.4 - 187.4 = -31.0 kcal/mol

CC(=O)NCC(C)CF + ClCl (chlorine) -> CC(=O)NCC(C)Cl + FCCl
Broken: C-C in CC(=O)NCC(C)CF 91.7, Cl-Cl in ClCl (chlorine) 57.8
Formed: C-Cl in CC(=O)NCC(C)Cl 87.0, C-Cl in FCCl 84.9
ΔH = 149.5 - 171.9 = -22.4 kcal/mol

ClCc1cncs1 + CCl (chloromethane) -> CCCl (chloroethane) + Clc1cncs1
Broken: C-C in ClCc1cncs1 105.7, C-Cl in CCl (chloromethane) 83.6
Formed: C-C in CCCl (chloroethane) 89.2, C-Cl in Clc1cncs1 97.6
ΔH = 189.3 - 186.8 = 2.5 kcal/mol

CC(C)(CF)C1CC1 + N (ammonia) -> NF + CC(C)(C)C1CC1 (tert-butylcyclopropane)
Broken: F-C in CC(C)(CF)C1CC1 114.2, N-H in N (ammonia) 107.2
Formed: F-N in NF 69.7, C-H in CC(C)(C)C1CC1 (tert-butylcyclopropane) 102.5
ΔH = 221.4 - 172.2 = 49.2 kcal/mol